Calculated positions (Å) and forces (eV/Å, ±0.009), a distorted molecule. Atoms in the order of the SMILES, hydrogens last

**CC(C)[C@H](Cl)CCCl**

Energy above the relaxed shape: 0.221 eV

C1: at (0.209, 1.162, 1.615); force (-0.282, -0.390, 1.875)
C2: at (0.253, 1.078, 0.147); force (-1.095, 0.795, -1.797)
C3: at (-0.502, 2.245, -0.510); force (-0.098, 1.481, 1.028)
C4: at (-0.343, -0.193, -0.421); force (1.677, -1.607, -0.661)
Cl5: at (-2.034, -0.471, -0.012); force (-0.543, 0.166, 0.099)
C6: at (0.466, -1.427, 0.028); force (-0.399, -0.173, 0.075)
C7: at (0.127, -2.734, -0.683); force (0.200, 0.424, -0.324)
Cl8: at (0.567, -2.630, -2.437); force (-0.014, 0.005, 0.214)
H9: at (-0.826, 1.064, 2.008); force (0.603, 0.035, -0.305)
H10: at (0.818, 0.358, 2.074); force (-0.286, 0.500, -0.078)
H11: at (0.590, 2.124, 1.957); force (0.072, -0.067, 0.032)
H12: at (1.291, 1.133, -0.191); force (0.003, -0.207, -0.102)
H13: at (-0.514, 2.217, -1.591); force (0.152, -0.257, -0.285)
H14: at (-1.568, 2.293, -0.180); force (0.840, -0.133, -0.114)
H15: at (-0.022, 3.223, -0.222); force (-0.489, -0.879, -0.216)
H16: at (-0.261, -0.191, -1.520); force (-0.328, 0.301, 0.370)
H17: at (1.519, -1.212, -0.102); force (0.312, 0.079, -0.184)
H18: at (0.318, -1.562, 1.096); force (-0.121, -0.184, 0.143)
H19: at (-0.937, -2.935, -0.681); force (-0.084, -0.079, 0.168)
H20: at (0.688, -3.584, -0.298); force (-0.119, 0.193, 0.061)